Computed enthalpies of isomers (isolated molecules, 298.15 K, ±0.2 kcal/mol)

C12H11NO

{"isomer": "C=C(C)[C@H]1O[C@H]1c1ccc(C#N)cc1", "enthalpy_above_the_lowest_of_these_kcal_per_mol": 0.7}
{"isomer": "C=C(C)[C@H]1O[C@@H]1c1ccc(C#N)cc1", "enthalpy_above_the_lowest_of_these_kcal_per_mol": 0.0}

C9H11NO3

{"isomer": "COC[C@H]1C(=O)N[C@H]1c1ccco1", "enthalpy_above_the_lowest_of_these_kcal_per_mol": 0.6}
{"isomer": "COC[C@H]1C(=O)N[C@@H]1c1ccco1", "enthalpy_above_the_lowest_of_these_kcal_per_mol": 0.0}